**Heats of reaction, calculated (gas phase, 298.15 K, machine-learned potential, ±3 kJ/mol)**

reaction: type; heat of reaction (kJ/mol)
COCOC(=O)CNC(C)=O + O (water) -> CC(=O)NCC(=O)O + COCO: hydrolysis of the C(=O)-O bond; 5
COCOC(=O)CNC(C)=O + C (methane) -> CCNC(C)=O + COCOC=O: exchange of groups with methane; 42
COCOC(=O)CNC(C)=O + ClCl (chlorine) -> COCOC(=O)CNC(=O)CCl + Cl (hydrogen chloride): chlorination of a saturated carbon; -109
COCOC(=O)CNC(C)=O + ClCl (chlorine) -> CC(=O)NCC(=O)OCOCCl + Cl (hydrogen chloride): chlorination of a saturated carbon; -124
COCOC(=O)CNC(C)=O + O (water) -> CC(=O)O (acetic acid) + COCOC(=O)CN: hydrolysis of the C(=O)-N bond; 25
COCOC(=O)CNC(C)=O + C (methane) -> CNC(C)=O (N-methylacetamide) + COCOC(C)=O: exchange of groups with methane; 19
COCOC(=O)CO -> COCOC(=O)C=O + [H][H] (hydrogen): loss of hydrogen from the alcohol; 109
COCOC(=O)CO + O (water) -> COCO + O=C(O)CO: hydrolysis of the C(=O)-O bond; 5
COCOC(=O)CO + ClCl (chlorine) -> COC(Cl)OC(=O)CO + Cl (hydrogen chloride): chlorination of a saturated carbon; -128
COCOC(=O)CO + C (methane) -> CCO (ethanol) + COCOC=O: exchange of groups with methane; 42
COCOC(=O)CO + ClCl (chlorine) -> O=C(CO)OCOCCl + Cl (hydrogen chloride): chlorination of a saturated carbon; -128
COCOC(=O)CO + C (methane) -> CO (methanol) + COCOC(C)=O: exchange of groups with methane; 24
COCOC(=O)COC(C)=O + ClCl (chlorine) -> COC(Cl)OC(=O)COC(C)=O + Cl (hydrogen chloride): chlorination of a saturated carbon; -127
COCOC(=O)COC(C)=O + O (water) -> CC(=O)O (acetic acid) + COCOC(=O)CO: hydrolysis of the C(=O)-O bond; 5
COCOC(=O)COC(C)=O + O (water) -> CC(=O)OCC(=O)O + COCO: hydrolysis of the C(=O)-O bond; 4
COCOC(=O)COC(C)=O + ClCl (chlorine) -> CC(=O)OCC(=O)OCOCCl + Cl (hydrogen chloride): chlorination of a saturated carbon; -133
COCOC(=O)COC(C)=O + C (methane) -> COC(C)=O (methyl acetate) + COCOC(C)=O: exchange of groups with methane; 8
COCOC(=O)CS + O (water) -> COCO + O=C(O)CS: hydrolysis of the C(=O)-O bond; 3
COCOC(=O)CS + C (methane) -> COCOC(C)=O + CS (methanethiol): exchange of groups with methane; 3
COCOC(=O)CS + ClCl (chlorine) -> COCOC(=O)C(S)Cl + Cl (hydrogen chloride): chlorination of a saturated carbon; -108
COCOC(=O)CS + C (methane) -> CCS + COCOC=O: exchange of groups with methane; 30
COCOC(=O)CS + ClCl (chlorine) -> O=C(CS)OCOCCl + Cl (hydrogen chloride): chlorination of a saturated carbon; -133
COCOC(=O)CS(C)(=O)=O + ClCl (chlorine) -> COC(Cl)OC(=O)CS(C)(=O)=O + Cl (hydrogen chloride): chlorination of a saturated carbon; -123
COCOC(=O)CS(C)(=O)=O + O (water) -> COCO + CS(=O)(=O)CC(=O)O: hydrolysis of the C(=O)-O bond; 12
COCOC(=O)CS(C)(=O)=O + C (methane) -> COCOC(C)=O + CS(C)(=O)=O (dimethyl sulfone): exchange of groups with methane; 4
COCOC(=O)CS(C)(=O)=O + ClCl (chlorine) -> COCOC(=O)C(Cl)S(C)(=O)=O + Cl (hydrogen chloride): chlorination of a saturated carbon; -90
COCOC(=O)CS(C)(=O)=O + C (methane) -> CCS(C)(=O)=O + COCOC=O: exchange of groups with methane; 32
COCOC(=O)CSC + ClCl (chlorine) -> CSCC(=O)OCOCCl + Cl (hydrogen chloride): chlorination of a saturated carbon; -126
COCOC(=O)CSC + C (methane) -> COCOC(C)=O + CSC (dimethyl sulfide): exchange of groups with methane; 12
COCOC(=O)CSC + C (methane) -> CCSC + COCOC=O: exchange of groups with methane; 41
COCOC(=O)CSC + O (water) -> COCO + CSCC(=O)O: hydrolysis of the C(=O)-O bond; 8
COCOC(=O)CSC + OO (hydrogen peroxide) -> COCOC(=O)CS(C)=O + O (water): oxidation of the sulfur atom with hydrogen peroxide; -215
COCOC(=O)CSC + ClCl (chlorine) -> COCOC(=O)CSCCl + Cl (hydrogen chloride): chlorination of a saturated carbon; -110
COCOC(=O)Cc1ccccc1 + C (methane) -> COCOC(C)=O + Cc1ccccc1 (toluene): exchange of groups with methane; 11
COCOC(=O)Cc1ccccc1 + O[N+](=O)[O-] (nitric acid) -> COCOC(=O)Cc1ccccc1[N+](=O)[O-] + O (water): nitration of the aromatic ring with nitric acid; -119
COCOC(=O)Cc1ccccc1 + O[N+](=O)[O-] (nitric acid) -> COCOC(=O)Cc1ccc([N+](=O)[O-])cc1 + O (water): nitration of the aromatic ring with nitric acid; -127
COCOC(=O)Cc1ccccc1 + ClCl (chlorine) -> COC(Cl)OC(=O)Cc1ccccc1 + Cl (hydrogen chloride): chlorination of a saturated carbon; -129
COCOC(=O)Cc1ccccc1 + O (water) -> COCO + O=C(O)Cc1ccccc1 (carboxymethylbenzene): hydrolysis of the C(=O)-O bond; 9
COCOC(=O)Cc1ccccc1 + C (methane) -> CCc1ccccc1 (ethylbenzene) + COCOC=O: exchange of groups with methane; 42
COCOC(=O)Cc1ccccc1 + ClCl (chlorine) -> COCOC(=O)Cc1cccc(Cl)c1 + Cl (hydrogen chloride): chlorination of the aromatic ring; -121
COCOC(=O)Cc1ccccc1 + ClCl (chlorine) -> O=C(Cc1ccccc1)OCOCCl + Cl (hydrogen chloride): chlorination of a saturated carbon; -134
COOCC(=O)OCC(C)C + ClCl (chlorine) -> COOCC(=O)OCC(C)(C)Cl + Cl (hydrogen chloride): chlorination of a saturated carbon; -133
COOCC(=O)OCC(C)C + C (methane) -> CCC (propane) + CCOC(=O)COOC: exchange of groups with methane; 18
COOCC(=O)OCC(C)C + ClCl (chlorine) -> CC(C)COC(=O)COOCCl + Cl (hydrogen chloride): chlorination of a saturated carbon; -125
COOCC(=O)OCC(C)C + C (methane) -> CC(=O)OCC(C)C + COOC: exchange of groups with methane; 11
COOCC(=O)OCC(C)C + [H][H] (hydrogen) -> CC(C)COC(=O)CO + CO (methanol): reduction of the peroxide with hydrogen; -293
COOCC(=O)OCC(C)C + O (water) -> CC(C)CO + COOCC(=O)O: hydrolysis of the C(=O)-O bond; 21
COOCC(=O)OCC(N)=O + [H][H] (hydrogen) -> CO (methanol) + NC(=O)COC(=O)CO: reduction of the peroxide with hydrogen; -288
COOCC(=O)OCC(N)=O + C (methane) -> CC(=O)OCC(N)=O + COOC: exchange of groups with methane; 13
COOCC(=O)OCC(N)=O + O (water) -> COOCC(=O)OCC(=O)O + N (ammonia): hydrolysis of the C(=O)-N bond; 15
COOCC(=O)OCC(N)=O + ClCl (chlorine) -> COOCC(=O)OC(Cl)C(N)=O + Cl (hydrogen chloride): chlorination of a saturated carbon; -107
COOCC(=O)OCC(N)=O + ClCl (chlorine) -> NC(=O)COC(=O)COOCCl + Cl (hydrogen chloride): chlorination of a saturated carbon; -126
COOCC(=O)OCC(N)=O + C (methane) -> CC(N)=O (acetamide) + COOCC(=O)OC: exchange of groups with methane; 16
COOCC(=O)OCC(N)=O + O (water) -> COOCC(=O)O + NC(=O)CO: hydrolysis of the C(=O)-O bond; 10
COOCC(=O)OCS + O (water) -> COOCC(=O)O + OCS: hydrolysis of the C(=O)-O bond; 14
COOCC(=O)OCS + C (methane) -> CCOOC + O=COCS: exchange of groups with methane; 30
COOCC(=O)OCS + C (methane) -> CC(=O)OCS + COOC: exchange of groups with methane; 10
COOCC(=O)OCS + [H][H] (hydrogen) -> CO (methanol) + O=C(CO)OCS: reduction of the peroxide with hydrogen; -291
COOCC(=O)OCS + ClCl (chlorine) -> COOC(Cl)C(=O)OCS + Cl (hydrogen chloride): chlorination of a saturated carbon; -110
COOCC(=O)OCS + ClCl (chlorine) -> O=C(COOCCl)OCS + Cl (hydrogen chloride): chlorination of a saturated carbon; -118
COP(=O)(CC(=O)OCC(C)C)OC + ClCl (chlorine) -> COP(=O)(CC(=O)OCC(C)C)OCCl + Cl (hydrogen chloride): chlorination of a saturated carbon; -122
COP(=O)(CC(=O)OCC(C)C)OC + C (methane) -> CC(C)COC=O + CCP(=O)(OC)OC: exchange of groups with methane; 36
COP(=O)(CC(=O)OCC(C)C)OC + ClCl (chlorine) -> COP(=O)(CC(=O)OC(Cl)C(C)C)OC + Cl (hydrogen chloride): chlorination of a saturated carbon; -128
COP(=O)(CC(=O)OCC(C)C)OC + C (methane) -> CC(=O)OCC(C)C + COP(C)(=O)OC: exchange of groups with methane; 1
COP(=O)(CC(=O)OCC(C)C)OC + O (water) -> CC(C)CO + COP(=O)(CC(=O)O)OC: hydrolysis of the C(=O)-O bond; 21
COP(=O)(CC(=O)OCC(C)C)OC + O (water) -> CO (methanol) + COP(=O)(O)CC(=O)OCC(C)C: hydrolysis of the phosphate; 3
COP(=O)(CC(=O)OCC(F)(F)F)OC + C (methane) -> CC(F)(F)F + COC(=O)CP(=O)(OC)OC: exchange of groups with methane; -8
COP(=O)(CC(=O)OCC(F)(F)F)OC + O (water) -> COP(=O)(CC(=O)O)OC + OCC(F)(F)F: hydrolysis of the C(=O)-O bond; 4
COP(=O)(CC(=O)OCC(F)(F)F)OC + O (water) -> CO (methanol) + COP(=O)(O)CC(=O)OCC(F)(F)F: hydrolysis of the phosphate; 6
COP(=O)(CC(=O)OCC(F)(F)F)OC + ClCl (chlorine) -> COP(=O)(OC)C(Cl)C(=O)OCC(F)(F)F + Cl (hydrogen chloride): chlorination of a saturated carbon; -83
COP(=O)(CC(=O)OCC(F)(F)F)OC + ClCl (chlorine) -> COP(=O)(CC(=O)OCC(F)(F)F)OCCl + Cl (hydrogen chloride): chlorination of a saturated carbon; -121
COP(=O)(CC(=O)OCC(F)(F)F)OC + C (methane) -> CCP(=O)(OC)OC + O=COCC(F)(F)F: exchange of groups with methane; 34